Isomers, computed (isolated molecules, 298.15 K)

**C11H9ClO (±2 kJ/mol)**

| isomer | ΔH relative to the lowest isomer listed (kJ/mol) |
| --- | --- |
| Clc1cc2ccc(C3CC3)cc2o1 | 132 |
| Clc1ccc2cc(C3CC3)oc2c1 | 113 |
| Clc1ccc(Cc2ccccc2)o1 | 82 |
| ClCc1cccc(-c2ccco2)c1 | 61 |
| Cc1ccc(-c2ccc(Cl)cc2)o1 | 40 |
| OCc1ccc2cccc(Cl)c2c1 | 0 |

**C8H12F2O2 (±0.9 kJ/mol)**

| isomer | ΔH relative to the lowest isomer listed (kJ/mol) |
| --- | --- |
| CC(C)[C@]1(C(F)F)C[C@H]1C(=O)O | 3 |
| CC(C)[C@]1(C(F)F)C[C@@H]1C(=O)O | 0 |

**C7H8O5 (±0.9 kJ/mol)**

| isomer | ΔH relative to the lowest isomer listed (kJ/mol) |
| --- | --- |
| CC(=O)O[C@H]1C[C@H](C=O)OC1=O | 5 |
| CC(=O)O[C@H]1C[C@@H](C=O)OC1=O | 0 |

**C14H26N2S (±1.1 kJ/mol)**

| isomer | ΔH relative to the lowest isomer listed (kJ/mol) |
| --- | --- |
| C=C[C@]12CNCC[C@H]1SCCN[C@@H]2CC(C)C | 14 |
| C=C[C@]12CNCC[C@H]1SCCN[C@H]2CC(C)C | 14 |
| C=C[C@]12CNCC[C@@H]1SCCN[C@@H]2CC(C)C | 5 |
| C=C[C@]12CNCC[C@@H]1SCCN[C@H]2CC(C)C | 0 |

**C8H11ClO3 (±2 kJ/mol)**

| isomer | ΔH relative to the lowest isomer listed (kJ/mol) |
| --- | --- |
| C=C[C@H](CCl)OC(=O)C[C@H]1CO1 | 195 |
| C=C[C@H](OC/C=C/CCl)C(=O)O | 158 |
| C=C[C@H](CC(C)=O)OC(=O)CCl | 85 |
| C=C[C@H](OC(=O)CCCl)C(C)=O | 72 |
| CC(=O)C[C@H]1COC(=O)[C@@H]1CCl | 0 |

**C3H3NO3 (±1.4 kJ/mol)**

| isomer | ΔH relative to the lowest isomer listed (kJ/mol) |
| --- | --- |
| O=C/C=C/[N+](=O)[O-] | 106 |
| O=C=CC[N+](=O)[O-] | 97 |
| CC(=C=O)[N+](=O)[O-] | 97 |
| N#CCC(=O)OO | 0 |

**C13H10F4 (±1.1 kJ/mol)**

| isomer | ΔH relative to the lowest isomer listed (kJ/mol) |
| --- | --- |
| Fc1ccc(/C=C/C=C\C=C/C(F)(F)F)cc1 | 17 |
| Fc1ccc(/C=C/C=C/C=C\C(F)(F)F)cc1 | 11 |
| Fc1ccc(/C=C/C=C\C=C\C(F)(F)F)cc1 | 6 |
| Fc1ccc(/C=C/C=C/C=C/C(F)(F)F)cc1 | 0 |

**C13H26SSi (±1 kJ/mol)**

| isomer | ΔH relative to the lowest isomer listed (kJ/mol) |
| --- | --- |
| C[Si](C)(C)C[C@]12CCCC[C@H]1SCCC2 | 7 |
| C[Si](C)(C)C[C@]12CCCC[C@@H]1SCCC2 | 0 |